## Electron affinities of radicals, computed (gas phase, 298.15 K, ±0.019 eV)

{"radical": "C=C(C)C=CC[S]", "anion": "C=C(C)C=CC[S-]", "electron_affinity_ev": 2.216}
{"radical": "[C]#CCC=Cc1ccccc1", "anion": "[C-]#CCC=Cc1ccccc1", "electron_affinity_ev": 3.085}
{"radical": "[C]#CCC=CSC", "anion": "[C-]#CCC=CSC", "electron_affinity_ev": 3.104}